Tautomeric equilibria, calculated (gas phase, 298.15 K, from a machine-learned potential, ±0.02 eV)

tautomer A,tautomer B,ΔH (A to B) (eV),ΔG (A to B) (eV),B at equilibrium (%)
CC(=O)Nc1cccc(S(=O)(=O)NCN)c1,CC(O)=Nc1cccc(S(=O)(=O)NCN)c1,0.408,0.437,<1
CC(=O)Nc1cccc(S(=O)(=O)NCN)c1,C=C(O)Nc1cccc(S(=O)(=O)NCN)c1,1.080,1.112,<1
CC(=O)NCC=C=COC(F)(F)F,CC(O)=NCC=C=COC(F)(F)F,0.591,0.608,<1
CC(=O)NCC=C=COC(F)(F)F,C=C(O)NCC=C=COC(F)(F)F,1.119,1.154,<1
CC(=O)c1cccc(CN)c1CN,C=C(O)c1cccc(CN)c1CN,0.306,0.352,<1
CS(=O)(=O)CC(=O)NCCc1ccccc1,CS(=O)(=O)CC(O)=NCCc1ccccc1,0.621,0.638,<1
CS(=O)(=O)CC(=O)NCCc1ccccc1,CS(=O)(=O)C=C(O)NCCc1ccccc1,0.638,0.667,<1
CC(=O)N1CCC(C(=O)O)CC1,C=C(O)N1CCC(=C(O)O)CC1,2.151,2.141,<1
CC(=O)N1CCC(C(=O)O)CC1,C=C(O)N1CCC(C(=O)O)CC1,1.039,1.053,<1
CC(=O)N1CCC(C(=O)O)CC1,CC(=O)N1CCC(=C(O)O)CC1,1.087,1.061,<1
NCNC(=O)OCC(F)(F)F,NCN=C(O)OCC(F)(F)F,0.773,0.810,<1
CC(=O)CC(=O)c1cccc(Br)c1,C=C(O)CC(=O)c1cccc(Br)c1,0.489,0.522,<1
CC(=O)CC(=O)c1cccc(Br)c1,CC(O)=CC(=O)c1cccc(Br)c1,-0.156,-0.126,>99
CC(=O)CC(=O)c1cccc(Br)c1,CC(=O)C=C(O)c1cccc(Br)c1,-0.140,-0.128,>99
CC(=O)CC(=O)c1cccc(Br)c1,C=C(O)C=C(O)c1cccc(Br)c1,0.651,0.676,<1
NCC(=O)C=CCCl,N=CC(O)C=CCCl,0.381,0.418,<1
NCC(=O)C=CCCl,NC=C(O)C=CCCl,0.162,0.194,<1